Torsional profiles, computed (isolated molecules, the rest relaxed at each angle, atoms numbered as in the SMILES, hydrogens last, machine-learned potential, ±0.4 kJ/mol)

c1cc([C@@H]2CCO2)ccn1

C2-C3-C4-C5 angle (degrees)  energy (kJ/mol)
-120                         2.1
-60                          1.5
0                            9.7
60                           1.9
120                          1.4
180                          9.7

Oc1ncccc1S

C6-C7-S8-H13 angle (degrees)  energy (kJ/mol)
-120                          7.1
-60                           12.1
0                             4.6
60                            12.1
120                           7.1
180                           0.0

N#CC[C@@H]1CNC1=O

C2-C3-C4-C5 angle (degrees)  energy (kJ/mol)
-120                         13.0
-60                          1.0
0                            10.8
60                           4.5
120                          26.6
180                          10.1

C#C[C@@H](Br)CC(C)=O

C3-C5-C6-C7 angle (degrees)  energy (kJ/mol)
-120                         1.6
-60                          10.7
0                            11.2
60                           7.3
120                          15.5
180                          1.5